Reaction energies, calculated (gas phase, 298.15 K, ±0.03 eV)

reaction                                                                              reaction enthalpy (eV)  ΔG (eV)
CC(=O)Oc1csc(C(C)=O)n1 + CO -> COC(C)(O)c1nc(OC(C)=O)cs1                              -0.341                  0.255
CC(=O)Oc1csc(C(C)=O)n1 + C -> CC(=O)Oc1csc(C)n1 + CC=O                                0.404                   0.293
CC(=O)Oc1csc(C(C)=O)n1 + O -> CC(=O)Oc1csc(C(C)(O)O)n1                                -0.135                  0.393
CC(=O)Oc1csc(C(C)=O)n1 + NO -> CC(=O)Oc1csc(C(C)=NO)n1 + O                            -0.504                  -0.428
CC(=O)Oc1csc(C(C)C)n1 + ClCl -> CC(=O)Oc1nc(C(C)C)sc1Cl + Cl                          -1.011                  -0.997
CC(=O)Oc1csc(C(C)C)n1 + C -> CC(=O)Oc1csc(C)n1 + CCC                                  0.203                   0.099
CC(=O)Oc1csc(C(C)C)n1 + ClCl -> CC(=O)Oc1csc(C(C)CCl)n1 + Cl                          -1.230                  -1.196
CC(=O)Oc1csc(C(C)C)n1 + O[N+](=O)[O-] -> CC(=O)Oc1nc(C(C)C)sc1[N+](=O)[O-] + O        -1.023                  -0.948
CC(=O)Oc1csc(C(F)(F)F)n1 + O[N+](=O)[O-] -> CC(=O)Oc1nc(C(F)(F)F)sc1[N+](=O)[O-] + O  -0.886                  -0.813
CC(=O)Oc1csc(C(F)(F)F)n1 + O -> CC(=O)O + Oc1csc(C(F)(F)F)n1                          -0.135                  -0.195
CC(=O)Oc1csc(C(F)(F)F)n1 + ClCl -> O=C(CCl)Oc1csc(C(F)(F)F)n1 + Cl                    -0.961                  -0.923
CC(=O)Oc1csc(C(F)(F)F)n1 + ClCl -> CC(=O)Oc1nc(C(F)(F)F)sc1Cl + Cl                    -0.971                  -0.956
CC(=O)Oc1csc(C(N)=O)n1 + O -> CC(=O)Oc1csc(C(=O)O)n1 + N                              0.217                   0.237
CC(=O)Oc1csc(C(N)=O)n1 + ClCl -> NC(=O)c1nc(OC(=O)CCl)cs1 + Cl                        -0.966                  -0.928
CC(=O)Oc1csc(C(N)=O)n1 + C -> CC(=O)Oc1csc(C)n1 + NC=O                                0.396                   0.264
CC(=O)Oc1csc(C(N)=O)n1 + O -> CC(=O)O + NC(=O)c1nc(O)cs1                              -0.152                  -0.216
CC(=O)Oc1csc(C)n1 + ClCl -> Cc1nc(OC(=O)CCl)cs1 + Cl                                  -0.983                  -0.948
CC(=O)Oc1csc(C)n1 + C -> CC + Cc1nc(OC=O)cs1                                          0.444                   0.434
CC(=O)Oc1csc(C)n1 + O[N+](=O)[O-] -> CC(=O)Oc1nc(C)sc1[N+](=O)[O-] + O                -1.009                  -0.940
CC(=O)Oc1csc(C)n1 + ClCl -> CC(=O)Oc1nc(C)sc1Cl + Cl                                  -1.010                  -1.003
CC(=O)Oc1csc(C2CC2)n1 + ClCl -> CC(=O)Oc1csc(C2(Cl)CC2)n1 + Cl                        -1.207                  -1.162
CC(=O)Oc1csc(C2CC2)n1 + O -> CC(=O)O + Oc1csc(C2CC2)n1                                -0.160                  -0.217
CC(=O)Oc1csc(C2CC2)n1 + O[N+](=O)[O-] -> CC(=O)Oc1nc(C2CC2)sc1[N+](=O)[O-] + O        -1.039                  -0.961
CC(=O)Oc1csc(C2CC2)n1 + ClCl -> O=C(CCl)Oc1csc(C2CC2)n1 + Cl                          -0.985                  -0.947
CC(=O)Oc1csc(Cl)n1 + ClCl -> O=C(CCl)Oc1csc(Cl)n1 + Cl                                -0.969                  -0.935
CC(=O)Oc1csc(Cl)n1 + ClCl -> CC(=O)Oc1nc(Cl)sc1Cl + Cl                                -0.987                  -0.981
CC(=O)Oc1csc(Cl)n1 + O[N+](=O)[O-] -> CC(=O)Oc1nc(Cl)sc1[N+](=O)[O-] + O              -0.953                  -0.887
CC(=O)Oc1csc(Cl)n1 + C -> CC + O=COc1csc(Cl)n1                                        0.457                   0.445
CC(=O)Oc1csc(F)n1 + ClCl -> O=C(CCl)Oc1csc(F)n1 + Cl                                  -0.967                  -0.929
CC(=O)Oc1csc(F)n1 + O[N+](=O)[O-] -> CC(=O)Oc1nc(F)sc1[N+](=O)[O-] + O                -0.962                  -0.890
CC(=O)Oc1csc(F)n1 + C -> CC + O=COc1csc(F)n1                                          0.458                   0.451
CC(=O)Oc1csc(F)n1 + O -> CC(=O)O + Oc1csc(F)n1                                        -0.163                  -0.219